Calculated positions (Å) and forces (kcal/mol/Å, ±0.2), a distorted molecule. Atoms in the order of the SMILES, hydrogens last

CO[C@H]1O[C@H]1C(F)F:

Energy above the relaxed shape: 16.2 kcal/mol

Positions:
C1 -1.012 1.978 0.472
O2 -0.402 0.669 0.763
C3 -0.733 -0.248 -0.155
O4 -0.118 -0.201 -1.487
C5 0.277 -1.336 -0.575
C6 1.597 -1.212 0.027
F7 2.507 -1.726 -0.862
F8 1.638 -1.966 1.156
H9 -0.716 2.648 1.280
H10 -2.169 1.796 0.494
H11 -0.749 2.368 -0.432
H12 -1.845 -0.398 -0.211
H13 -0.110 -2.261 -0.757
H14 1.922 -0.147 0.255

Forces:
C1 -61.5 -54.5 70.6
O2 12.1 40.9 -3.3
C3 -1.9 -37.6 -43.8
O4 4.9 -28.2 41.7
C5 -57.5 123.1 19.9
C6 39.1 25.8 -1.5
F7 1.7 -1.0 9.0
F8 2.5 1.8 -3.8
H9 -2.7 -6.3 -2.4
H10 45.4 13.8 -0.3
H11 22.0 16.1 -58.0
H12 25.6 -6.6 -2.8
H13 -16.2 -54.5 -21.1
H14 -13.8 -33.0 -4.4